# Calculated proton affinities of CCC=CC(=O)CCl (isolated molecules, 298.15 K, machine-learned potential, ±0.5 kcal/mol)

ion formed,atom,proton affinity (kcal/mol)
CCC=CC(=[OH+])CCl,O,204.2